One bond to hydrogen stretched or pressed: computed positions (pm) and forces (nN, ±0.014); atoms in the order of the SMILES, hydrogens last

molecule                        bond    relaxed length (pm)  length (pm)  force on H, away from its neighbour (nN)  energy above the relaxed shape (zJ)
CC(=O)O[C@H](O)/C=C\C(=O)P(C)C  C1–H16  108.4                130.1        -6.638                                    88
C=C(C)/C=C/Cc1ccc(C#N)cc1       C9–H25  108.1                140.5        -7.711                                    168

# CC(=O)O[C@H](O)/C=C\C(=O)P(C)C

atom  x (pm)  y (pm)  z (pm)  Fx (nN)  Fy (nN)  Fz (nN)
C1    121.3   -261.0  -321.9  3.944    0.057    -4.192
C2    176.3   -194.4  -199.7  0.411    0.129    -0.158
O3    283.0   -138.0  -192.5  -0.082   -0.005   0.057
O4    91.6    -204.7  -95.9   -0.065   -0.083   -0.115
C5    133.7   -130.7  20.7    0.060    0.043    0.020
O6    245.4   -188.6  79.1    -0.061   -0.011   0.012
C7    21.4    -139.9  119.0   0.021    -0.024   0.006
C8    -83.2   -57.0   126.3   -0.023   0.011    0.008
C9    -104.5  60.5    37.9    0.005    -0.017   0.003
O10   -47.9   73.7    -69.2   0.004    -0.002   -0.003
P11   -230.6  183.1   96.5    -0.013   -0.009   0.016
C12   -179.1  325.3   -5.7    0.009    0.046    0.011
C13   -155.9  226.5   259.2   -0.019   0.014    -0.003
H14   31.7    -208.2  -353.7  0.142    0.048    -0.233
H15   93.0    -363.3  -298.2  0.178    -0.061   -0.200
H16   210.6   -259.0  -416.5  -4.552   -0.099   4.830
H17   153.0   -28.8   -11.9   -0.003   -0.020   -0.003
H18   318.8   -170.5  19.4    0.021    0.009    -0.016
H19   30.5    -221.8  189.4   0.000    0.009    -0.008
H20   -157.2  -72.9   203.9   0.010    0.001    -0.015
H21   -72.6   346.0   4.6     -0.022   -0.008   -0.008
H22   -200.5  303.4   -110.0  0.001    -0.002   -0.009
H23   -236.7  412.9   24.0    0.014    -0.020   -0.006
H24   -51.1   254.8   250.2   0.028    0.008    -0.005
H25   -164.7  143.0   328.3   -0.008   -0.011   0.008
H26   -211.7  310.2   300.9   0.001    -0.005   -0.001

# C=C(C)/C=C/Cc1ccc(C#N)cc1

atom  x (pm)  y (pm)  z (pm)  Fx (nN)  Fy (nN)  Fz (nN)
C1    -192.5  4.5     -400.4  0.054    0.034    -0.044
C2    -85.2   -4.5    -320.4  -0.059   -0.020   0.034
C3    47.1    54.4    -359.1  0.001    -0.014   0.037
C4    -96.7   -72.8   -191.6  0.052    0.016    -0.021
C5    3.1     -88.9   -103.7  0.015    0.034    -0.046
C6    -12.2   -158.0  28.3    -0.003   -0.044   0.003
C7    19.5    -66.8   144.4   0.096    0.033    0.144
C8    -46.4   55.8    157.3   -0.303   0.413    -0.057
C9    -18.8   140.5   263.3   -3.179   5.850    0.564
C10   76.7    103.6   358.5   -0.205   0.551    0.196
C11   106.3   191.2   468.2   -0.018   -0.099   -0.109
N12   130.4   261.8   556.6   0.025    0.068    0.093
C13   143.4   -18.3   346.7   -0.053   -0.065   -0.137
C14   114.4   -102.3  240.0   0.013    -0.028   0.018
H15   -187.1  54.6    -496.1  -0.008   -0.018   0.032
H16   -287.4  -38.2   -371.5  -0.021   -0.011   0.014
H17   124.2   -22.7   -363.8  0.008    -0.003   -0.003
H18   79.7    128.5   -286.0  0.000    -0.001   -0.009
H19   40.6    102.4   -456.4  0.004    0.017    -0.032
H20   -194.5  -113.2  -167.6  -0.013   0.000    0.004
H21   101.5   -48.8   -125.6  -0.029   -0.014   0.000
H22   -114.4  -195.2  37.9    -0.009   0.004    0.001
H23   54.0    -244.7  33.1    -0.016   0.037    0.002
H24   -119.2  84.9    82.9    -0.010   -0.018   -0.028
H25   -85.3   263.6   276.1   3.671    -6.749   -0.664
H26   217.2   -46.1   420.4   -0.006   0.020    0.011
H27   166.3   -196.8  231.0   -0.005   0.011    -0.003